Enthalpies of isomers (calculated, isolated molecules, 298.15 K)

**C10H17NO3 (±1 kJ/mol)**

| isomer | ΔH relative to the lowest isomer listed (kJ/mol) |
| --- | --- |
| CC(=O)[C@@H]1[C@@H](C(=O)O)CCN(C)[C@@H]1C | 6 |
| CC(=O)[C@@H]1[C@H](C(=O)O)CCN(C)[C@H]1C | 10 |
| CC(=O)[C@H]1[C@@H](C(=O)O)CCN(C)[C@H]1C | 16 |
| CC(=O)[C@@H]1[C@@H](C(=O)O)CCN(C)[C@H]1C | 0 |

**C12H23N (±1 kJ/mol)**

| isomer | ΔH relative to the lowest isomer listed (kJ/mol) |
| --- | --- |
| C=C[C@H](C[C@H](C=C)C(C)C)N(C)C | 5 |
| C=C[C@@H](C[C@H](C=C)N(C)C)C(C)C | 0 |

**C10H14 (±0.8 kJ/mol)**

| isomer | ΔH relative to the lowest isomer listed (kJ/mol) |
| --- | --- |
| C=C(/C=C/C1CC1)C1CC1 | 0 |
| C=C(/C=C\C1CC1)C1CC1 | 9 |

**C12H16O (±1 kJ/mol)**

| isomer | ΔH relative to the lowest isomer listed (kJ/mol) |
| --- | --- |
| C=CC/C=C/CO[C@@H](C#CC)C=C | 0 |
| C=CC/C=C\CO[C@@H](C#CC)C=C | 3 |

**C11H23NO4S2 (±1.2 kJ/mol)**

| isomer | ΔH relative to the lowest isomer listed (kJ/mol) |
| --- | --- |
| C[C@@H]1C[C@H](N(C)CCCO)[C@H](S(=O)(=O)CO)CS1 | 19 |
| C[C@@H]1C[C@@H](N(C)CCCO)[C@H](S(=O)(=O)CO)CS1 | 24 |
| C[C@@H]1C[C@H](N(C)CCCO)[C@@H](S(=O)(=O)CO)CS1 | 0 |
| C[C@@H]1C[C@@H](N(C)CCCO)[C@@H](S(=O)(=O)CO)CS1 | 34 |

**C13H25BN4O3 (±1.3 kJ/mol)**

| isomer | ΔH relative to the lowest isomer listed (kJ/mol) |
| --- | --- |
| COCN[C@@H]1CC[C@@H](B(O)O)[C@H](C)[C@@H]1N(C)c1ncc[nH]1 | 26 |
| COCN[C@@H]1CC[C@@H](B(O)O)[C@@H](C)[C@@H]1N(C)c1ncc[nH]1 | 27 |
| COCN[C@@H]1CC[C@@H](B(O)O)[C@@H](C)[C@H]1N(C)c1ncc[nH]1 | 28 |
| COCN[C@@H]1CC[C@@H](B(O)O)[C@H](C)[C@H]1N(C)c1ncc[nH]1 | 0 |

**C10H15NSi (±0.9 kJ/mol)**

| isomer | ΔH relative to the lowest isomer listed (kJ/mol) |
| --- | --- |
| C[Si](C)(C)/C=C\c1ccncc1 | 14 |
| C[Si](C)(C)/C=C/c1ccncc1 | 0 |

**C8H8OS2 (±2 kJ/mol)**

| isomer | ΔH relative to the lowest isomer listed (kJ/mol) |
| --- | --- |
| C#CCc1ccc([S@@](C)=O)s1 | 268 |
| S=C(CS)Oc1ccccc1 | 48 |
| C[S@@](=O)C#CCc1cccs1 | 280 |
| O=C(CS)c1cccc(S)c1 | 0 |